**Enthalpies of isomers of C11H22N2OS (computed, gas phase, 298.15 K, ±0.2 kcal/mol)**

{"isomer": "C[C@@]12CCCC[C@@H](CO)[C@@H]1CS[C@H](N)N2", "enthalpy_above_the_lowest_of_these_kcal_per_mol": 0.0}
{"isomer": "C[C@@]12CCCC[C@@H](CO)[C@H]1CS[C@@H](N)N2", "enthalpy_above_the_lowest_of_these_kcal_per_mol": 5.3}
{"isomer": "C[C@@]12CCCC[C@@H](CO)[C@@H]1CS[C@@H](N)N2", "enthalpy_above_the_lowest_of_these_kcal_per_mol": 2.6}
{"isomer": "C[C@@]12CCCC[C@H](CO)[C@@H]1CS[C@H](N)N2", "enthalpy_above_the_lowest_of_these_kcal_per_mol": 1.5}